# Deprotonation enthalpies, computed (isolated molecules, 298.15 K, machine-learned potential, ±2 kJ/mol)

## CC(=O)NCC(O)CC(F)(F)F

ion formed: atom; deprotonation enthalpy (kJ/mol)
- CC(=O)[N-]CC(O)CC(F)(F)F: N; 1444.6
- CC(=O)NCC([O-])CC(F)(F)F: O; 1479.4
- [CH2-]C(=O)NCC(O)CC(F)(F)F: C; 1512.3

## CC(=O)NCC(O)CC1CC1

- CC(=O)[N-]CC(O)CC1CC1: N; 1461.2
- CC(=O)NCC([O-])CC1CC1: O; 1504.4
- [CH2-]C(=O)NCC(O)CC1CC1: C; 1527.1